# Length of the C-O bond by substituent, computed (gas phase)

substituent	molecule	length of the C-O bond (Å)
methoxy	COCCOS(C)(=O)=O	1.442
ethynyl	C#CCCOS(C)(=O)=O	1.446
4-methylphenyl	Cc1ccc(CCOS(C)(=O)=O)cc1	1.447
bromo	CS(=O)(=O)OCCBr	1.448
mercapto	CS(=O)(=O)OCCS	1.448
difluoromethyl	CS(=O)(=O)OCCC(F)F	1.452
vinyl	C=CCCOS(C)(=O)=O	1.452
H	CCOS(C)(=O)=O	1.452
tert-butyl	CC(C)(C)CCOS(C)(=O)=O	1.454
amino	CS(=O)(=O)OCCN	1.456
hydroxymethyl	CS(=O)(=O)OCCCO	1.457
dihydroxyboryl	CS(=O)(=O)OCCB(O)O	1.463